# Computed conformers of CCO[C@@H]1C[C@@H](C#N)[C@H](O[C@@H](N)c2nc(O)nc(NC)n2)C1 (isolated molecules, atoms numbered as in the SMILES, hydrogens last, from a machine-learned potential, ±0.1 kcal/mol)

conformer: shape, relative energy (kcal/mol)
- 1: C1-C2-O3-C4 169°; C2-O3-C4-C5 179°; C6-C9-O10-C11 107°; C9-O10-C11-N12 -179°; O10-C11-N12-H34 65°, 0.00
- 2: C1-C2-O3-C4 -177°; C2-O3-C4-C5 -70°; C6-C9-O10-C11 100°; C9-O10-C11-N12 171°; O10-C11-N12-H34 68°, 1.13
- 3: C1-C2-O3-C4 63°; C2-O3-C4-C5 177°; C6-C9-O10-C11 140°; C9-O10-C11-N12 -65°; O10-C11-N12-H34 79°, 2.05
- 4: C1-C2-O3-C4 -70°; C2-O3-C4-C5 -67°; C6-C9-O10-C11 170°; C9-O10-C11-N12 159°; O10-C11-N12-H34 67°, 2.62
- 5: C1-C2-O3-C4 81°; C2-O3-C4-C5 -166°; C6-C9-O10-C11 76°; C9-O10-C11-N12 -84°; O10-C11-N12-H34 -48°; hydrogen bond N19-H···N8 2.23 Å, 3.03